Conformers of C=Cc1cccc2c1[C@H](C)C[C@@H](Br)[C@]2(C)NN (computed, gas phase, atoms numbered as in the SMILES, hydrogens last, from a machine-learned potential, ±0.4 kJ/mol):

| conformer | shape | relative energy (kJ/mol) |
| --- | --- | --- |
| 1 | C1-C2-C3-C4 -34°; C12-C14-N16-N17 -48°; C14-N16-N17-H35 -145° | 0.00 |
| 2 | C1-C2-C3-C4 32°; C12-C14-N16-N17 -49°; C14-N16-N17-H35 97° | 2.26 |
| 3 | C1-C2-C3-C4 -34°; C12-C14-N16-N17 -56°; C14-N16-N17-H35 41° | 3.73 |
| 4 | C1-C2-C3-C4 -34°; C12-C14-N16-N17 -68°; C14-N16-N17-H35 -85° | 6.55 |